Distorted molecules: calculated positions (Å) and forces (kJ/mol/Å, ±0.9); atoms in the order of the SMILES, hydrogens last

FC(F)(F)O[C@@H]1O[C@@H]1c1cccs1

Energy above the relaxed shape: 108.0 kJ/mol

F1: at (-0.976, -1.251, -3.504); force (-0.3, -0.2, -1.4)
C2: at (-0.567, -1.714, -2.320); force (-0.8, 1.3, 0.8)
F3: at (0.599, -2.322, -2.523); force (-0.1, -1.3, 0.6)
F4: at (-1.444, -2.598, -1.892); force (0.5, -0.5, -0.4)
O5: at (-0.481, -0.733, -1.398); force (-0.5, -0.3, 0.7)
C6: at (0.490, 0.234, -1.666); force (7.7, -0.9, -3.9)
O7: at (1.730, 0.054, -1.045); force (0.1, -2.7, -15.5)
C8: at (0.869, 1.111, -0.563); force (23.7, -65.6, -24.5)
C9: at (0.324, 0.954, 0.796); force (40.9, 39.3, -105.9)
C10: at (0.226, -0.178, 1.555); force (11.3, 65.2, -55.7)
C11: at (-0.365, 0.069, 2.823); force (-21.1, 158.0, -26.9)
C12: at (-0.703, 1.381, 2.997); force (37.4, 100.2, -130.0)
S13: at (-0.217, 2.512, 1.355); force (-97.0, -329.4, 371.2)
H14: at (0.511, 0.552, -2.701); force (-0.9, -0.7, 2.2)
H15: at (1.212, 2.107, -0.821); force (1.9, -0.1, 0.3)
H16: at (0.572, -1.140, 1.214); force (2.2, 4.3, -7.7)
H17: at (-0.532, -0.691, 3.570); force (-4.7, 7.9, 9.6)
H18: at (-1.166, 1.843, 3.851); force (-0.2, 25.5, -13.6)

NC[C@@H](CO)c1ccc(Cl)cc1

Energy above the relaxed shape: 361.4 kJ/mol

N1: at (-2.531, 0.404, 1.887); force (-11.6, 8.6, 3.4)
C2: at (-1.648, 0.596, 0.729); force (-81.3, -3.4, 74.0)
C3: at (-0.341, -0.183, 0.898); force (-454.2, -172.5, 327.6)
C4: at (-0.581, -1.691, 1.025); force (-64.4, -44.1, 84.0)
O5: at (-1.234, -2.049, 2.223); force (5.1, -11.3, 3.6)
C6: at (0.225, -0.073, -0.315); force (1198.1, 607.6, 240.2)
C7: at (0.259, -0.230, -1.559); force (-403.4, -258.1, -453.7)
C8: at (1.120, 0.037, -2.616); force (198.4, 90.6, -36.7)
C9: at (2.333, 0.661, -2.361); force (-128.8, -80.5, -131.9)
Cl10: at (3.411, 0.999, -3.673); force (0.8, 1.3, 6.6)
C11: at (2.693, 1.016, -1.069); force (-85.8, -12.2, 205.0)
C12: at (1.820, 0.738, -0.023); force (-175.5, -104.6, -144.3)
H13: at (-2.160, 0.894, 2.691); force (-1.4, 1.2, 0.3)
H14: at (-3.443, 0.798, 1.703); force (-1.9, 0.8, 2.8)
H15: at (-2.173, 0.219, -0.150); force (0.8, -2.6, 1.3)
H16: at (-1.414, 1.648, 0.540); force (7.1, -2.0, -1.5)
H17: at (0.138, 0.146, 1.825); force (53.1, 16.7, -58.1)
H18: at (0.377, -2.209, 1.018); force (4.0, 5.6, -2.0)
H19: at (-1.148, -2.036, 0.151); force (-0.2, 3.1, -1.4)
H20: at (-1.981, -1.439, 2.307); force (-2.1, 0.2, -1.0)
H21: at (-0.685, -0.716, -1.768); force (-40.5, -39.9, -151.3)
H22: at (0.857, -0.233, -3.628); force (-6.6, -1.5, 12.3)
H23: at (3.640, 1.502, -0.887); force (6.8, 3.0, 4.7)
H24: at (2.101, 1.011, 0.985); force (-16.4, -5.9, 16.1)

CC(=O)C/C=C(\C)Oc1ccccc1

Energy above the relaxed shape: 162.2 kJ/mol

C1: at (0.422, -0.529, 3.301); force (62.2, 107.1, 135.8)
C2: at (-0.162, 0.832, 2.994); force (80.2, 137.7, 56.1)
O3: at (-1.014, 1.399, 3.665); force (44.7, -100.7, -56.8)
C4: at (0.538, 1.621, 1.846); force (12.0, -135.6, 164.8)
C5: at (0.169, 0.944, 0.625); force (16.7, -331.4, -491.9)
C6: at (-1.024, 0.967, -0.060); force (135.1, 151.4, 115.3)
C7: at (-2.111, 1.852, 0.404); force (-270.8, 94.0, -68.2)
O8: at (-1.353, 0.409, -1.268); force (84.9, -19.9, -32.0)
C9: at (-0.379, -0.413, -1.904); force (-388.5, -278.5, 547.3)
C10: at (0.518, 0.087, -2.711); force (139.2, 44.5, -209.3)
C11: at (1.395, -0.753, -3.313); force (147.7, -183.9, -51.8)
C12: at (1.408, -2.095, -2.975); force (40.7, -105.4, -48.5)
C13: at (0.528, -2.666, -2.112); force (-313.4, 156.9, 363.4)
C14: at (-0.421, -1.778, -1.416); force (237.0, 14.7, -335.4)
H15: at (0.628, -1.091, 2.427); force (-40.1, -74.0, -80.1)
H16: at (1.463, -0.354, 3.698); force (-96.4, 7.7, -4.6)
H17: at (-0.176, -1.003, 4.082); force (16.0, -25.8, -40.0)
H18: at (1.638, 1.557, 1.968); force (-63.4, 31.4, 8.3)
H19: at (0.150, 2.602, 1.922); force (-1.0, 108.8, -0.3)
H20: at (0.930, 0.198, 0.093); force (-125.6, 164.8, 140.6)
H21: at (-3.084, 1.248, 0.453); force (123.8, 71.4, 29.0)
H22: at (-1.923, 2.360, 1.372); force (-9.7, -60.0, -57.0)
H23: at (-2.406, 2.676, -0.356); force (82.1, -124.3, 93.6)
H24: at (0.503, 1.060, -3.040); force (-22.2, 216.3, -21.2)
H25: at (2.136, -0.479, -4.040); force (0.0, 62.6, -11.6)
H26: at (2.074, -2.820, -3.382); force (78.1, 14.9, -70.2)
H27: at (0.509, -3.682, -1.705); force (45.4, 17.2, -81.0)
H28: at (-1.121, -2.177, -0.701); force (-14.8, 38.0, 6.0)

N#Cc1ccc(CCN=O)cc1

Energy above the relaxed shape: 371.9 kJ/mol

N1: at (-0.583, -2.558, -4.500); force (27.4, -37.2, -60.0)
C2: at (-0.335, -2.113, -3.465); force (-111.6, 1.2, -42.4)
C3: at (-0.326, -1.495, -2.207); force (490.1, 98.2, 120.2)
C4: at (0.992, -1.011, -1.736); force (389.7, 95.2, 94.0)
C5: at (1.321, -0.385, -0.462); force (-733.9, -122.9, -177.1)
C6: at (0.077, -0.160, 0.324); force (11.8, 39.5, 239.2)
C7: at (0.254, 0.660, 1.824); force (191.9, -764.6, -197.5)
C8: at (-0.004, 2.002, 1.583); force (-35.6, 426.5, -200.2)
N9: at (0.079, 2.920, 2.709); force (157.9, -366.7, 367.4)
O10: at (0.463, 2.150, 3.700); force (-124.8, 355.7, -212.2)
C11: at (-1.232, -0.683, 0.039); force (838.5, -114.8, -698.8)
C12: at (-1.317, -1.386, -1.335); force (-342.9, 222.7, 486.9)
H13: at (2.042, -1.064, -2.283); force (-274.1, -44.7, 3.0)
H14: at (2.144, 0.154, -0.125); force (166.9, 18.9, -6.5)
H15: at (1.344, 0.330, 2.158); force (-218.4, 113.5, -47.8)
H16: at (-0.440, 0.003, 2.365); force (9.3, 97.4, 59.6)
H17: at (0.786, 2.361, 0.880); force (-58.5, 22.6, 20.2)
H18: at (-0.964, 2.221, 1.082); force (26.4, -17.0, 10.9)
H19: at (-2.029, -0.647, 0.581); force (-438.6, 47.1, 324.7)
H20: at (-2.375, -1.579, -1.479); force (28.1, -70.6, -83.7)